# Calculated isomers (isolated molecules, 298.15 K, from a machine-learned potential, ±0.2 kcal/mol)

## C7H12F3NO

{"isomer": "CCC/C(=N\\CC(F)(F)F)OC", "delta_h_relative_to_the_lowest_isomer_listed_kcal_per_mol": 0.0}
{"isomer": "CCC/C(=N/CC(F)(F)F)OC", "delta_h_relative_to_the_lowest_isomer_listed_kcal_per_mol": 3.1}

## C7H12S

{"isomer": "CS/C=C/[C@@H]1C[C@H]1C", "delta_h_relative_to_the_lowest_isomer_listed_kcal_per_mol": 0.0}
{"isomer": "CS/C=C\\[C@@H]1C[C@H]1C", "delta_h_relative_to_the_lowest_isomer_listed_kcal_per_mol": 0.6}
{"isomer": "CS/C=C\\[C@@H]1C[C@@H]1C", "delta_h_relative_to_the_lowest_isomer_listed_kcal_per_mol": 0.6}
{"isomer": "CS/C=C/[C@@H]1C[C@@H]1C", "delta_h_relative_to_the_lowest_isomer_listed_kcal_per_mol": 1.0}